Electron affinities of radicals, calculated (gas phase, 298.15 K, machine-learned potential, ±0.5 kcal/mol)

radical	anion	electron affinity (kcal/mol)
O=C(OC[S])c1cccc(S)c1	O=C(OC[S-])c1cccc(S)c1	59.8
O=C(OCS)c1cccc([S])c1	O=C(OCS)c1cccc([S-])c1	62.0